Enthalpies of homolysis, computed (gas phase, 298.15 K, some bonds left out, from a machine-learned potential, ±0.02 eV)

C#CC=CNC(C=C)C(=O)O

{"bond": "C-C", "radicals_formed": "[C]#C + [CH]=CNC(C=C)C(=O)O", "enthalpy_of_homolysis_ev": 6.130}
{"bond": "C-H", "radicals_formed": "[C]#CC=CNC(C=C)C(=O)O + hydrogen atom ([H])", "enthalpy_of_homolysis_ev": 5.174}
{"bond": "C-H", "radicals_formed": "[CH]=CC(NC=CC#C)C(=O)O + hydrogen atom ([H])", "enthalpy_of_homolysis_ev": 4.833}
{"bond": "C-O", "radicals_formed": "C#CC=CNC([C]=O)C=C + hydroxyl radical ([OH])", "enthalpy_of_homolysis_ev": 4.784}
{"bond": "C-H", "radicals_formed": "C#CC=[C]NC(C=C)C(=O)O + hydrogen atom ([H])", "enthalpy_of_homolysis_ev": 4.740}
{"bond": "C-H", "radicals_formed": "C#CC=CNC([C]=C)C(=O)O + hydrogen atom ([H])", "enthalpy_of_homolysis_ev": 4.738}
{"bond": "C-N", "radicals_formed": "[CH]=CC#C + C=CC([NH])C(=O)O", "enthalpy_of_homolysis_ev": 4.602}
{"bond": "C-H", "radicals_formed": "C#C[C]=CNC(C=C)C(=O)O + hydrogen atom ([H])", "enthalpy_of_homolysis_ev": 4.481}
{"bond": "N-H", "radicals_formed": "C#CC=C[N]C(C=C)C(=O)O + hydrogen atom ([H])", "enthalpy_of_homolysis_ev": 3.709}
{"bond": "C-C", "radicals_formed": "C#CC=CN[CH]C(=O)O + vinyl radical ([CH]=C)", "enthalpy_of_homolysis_ev": 3.384}
{"bond": "C-H", "radicals_formed": "C#CC=CN[C](C=C)C(=O)O + hydrogen atom ([H])", "enthalpy_of_homolysis_ev": 3.097}
{"bond": "C-C", "radicals_formed": "C#CC=CN[CH]C=C + O=[C]O", "enthalpy_of_homolysis_ev": 2.931}
{"bond": "C-N", "radicals_formed": "C#CC=C[NH] + C=C[CH]C(=O)O", "enthalpy_of_homolysis_ev": 2.154}

C#CC=CNC(C=C)N(C)C

{"bond": "C-C", "radicals_formed": "[C]#C + [CH]=CNC(C=C)N(C)C", "enthalpy_of_homolysis_ev": 6.261}
{"bond": "C-H", "radicals_formed": "[C]#CC=CNC(C=C)N(C)C + hydrogen atom ([H])", "enthalpy_of_homolysis_ev": 5.060}
{"bond": "C-H", "radicals_formed": "[CH]=CC(NC=CC#C)N(C)C + hydrogen atom ([H])", "enthalpy_of_homolysis_ev": 4.842}
{"bond": "C-H", "radicals_formed": "C#CC=CNC([C]=C)N(C)C + hydrogen atom ([H])", "enthalpy_of_homolysis_ev": 4.749}
{"bond": "C-H", "radicals_formed": "C#CC=[C]NC(C=C)N(C)C + hydrogen atom ([H])", "enthalpy_of_homolysis_ev": 4.721}
{"bond": "C-N", "radicals_formed": "[CH]=CC#C + C=CC([NH])N(C)C", "enthalpy_of_homolysis_ev": 4.662}
{"bond": "C-H", "radicals_formed": "C#C[C]=CNC(C=C)N(C)C + hydrogen atom ([H])", "enthalpy_of_homolysis_ev": 4.609}
{"bond": "C-H", "radicals_formed": "C#CC=CNC(C=C)N([CH2])C + hydrogen atom ([H])", "enthalpy_of_homolysis_ev": 4.015}
{"bond": "C-C", "radicals_formed": "C#CC=CN[CH]N(C)C + vinyl radical ([CH]=C)", "enthalpy_of_homolysis_ev": 4.007}
{"bond": "N-H", "radicals_formed": "C#CC=C[N]C(C=C)N(C)C + hydrogen atom ([H])", "enthalpy_of_homolysis_ev": 3.670}
{"bond": "C-H", "radicals_formed": "C#CC=CN[C](C=C)N(C)C + hydrogen atom ([H])", "enthalpy_of_homolysis_ev": 3.559}
{"bond": "C-N", "radicals_formed": "C#CC=CNC(C=C)[N]C + methyl radical ([CH3])", "enthalpy_of_homolysis_ev": 3.523}
{"bond": "C-N", "radicals_formed": "C#CC=CN[CH]C=C + C[N]C", "enthalpy_of_homolysis_ev": 2.592}
{"bond": "C-N", "radicals_formed": "C#CC=C[NH] + C=C[CH]N(C)C", "enthalpy_of_homolysis_ev": 2.262}

C#CC=CNC(C=C)NC(C)=O

{"bond": "C-C", "radicals_formed": "[C]#C + [CH]=CNC(C=C)NC(C)=O", "enthalpy_of_homolysis_ev": 6.231}
{"bond": "C-H", "radicals_formed": "[C]#CC=CNC(C=C)NC(C)=O + hydrogen atom ([H])", "enthalpy_of_homolysis_ev": 5.075}
{"bond": "C-H", "radicals_formed": "[CH]=CC(NC=CC#C)NC(C)=O + hydrogen atom ([H])", "enthalpy_of_homolysis_ev": 4.850}
{"bond": "C-H", "radicals_formed": "C#CC=[C]NC(C=C)NC(C)=O + hydrogen atom ([H])", "enthalpy_of_homolysis_ev": 4.815}
{"bond": "C-H", "radicals_formed": "C#CC=CNC([C]=C)NC(C)=O + hydrogen atom ([H])", "enthalpy_of_homolysis_ev": 4.780}
{"bond": "N-H", "radicals_formed": "C#CC=CNC(C=C)[N]C(C)=O + hydrogen atom ([H])", "enthalpy_of_homolysis_ev": 4.642}
{"bond": "C-N", "radicals_formed": "[CH]=CC#C + C=CC([NH])NC(C)=O", "enthalpy_of_homolysis_ev": 4.626}
{"bond": "C-H", "radicals_formed": "C#C[C]=CNC(C=C)NC(C)=O + hydrogen atom ([H])", "enthalpy_of_homolysis_ev": 4.507}
{"bond": "C-H", "radicals_formed": "C#CC=CNC(C=C)NC([CH2])=O + hydrogen atom ([H])", "enthalpy_of_homolysis_ev": 4.267}
{"bond": "C-N", "radicals_formed": "C#CC=CNC([NH])C=C + acetyl radical (C[C]=O)", "enthalpy_of_homolysis_ev": 4.256}
{"bond": "C-C", "radicals_formed": "C#CC=CN[CH]NC(C)=O + vinyl radical ([CH]=C)", "enthalpy_of_homolysis_ev": 4.082}
{"bond": "C-C", "radicals_formed": "C#CC=CNC(C=C)N[C]=O + methyl radical ([CH3])", "enthalpy_of_homolysis_ev": 3.845}
{"bond": "N-H", "radicals_formed": "C#CC=C[N]C(C=C)NC(C)=O + hydrogen atom ([H])", "enthalpy_of_homolysis_ev": 3.699}
{"bond": "C-H", "radicals_formed": "C#CC=CN[C](C=C)NC(C)=O + hydrogen atom ([H])", "enthalpy_of_homolysis_ev": 3.441}
{"bond": "C-N", "radicals_formed": "C#CC=CN[CH]C=C + CC([NH])=O", "enthalpy_of_homolysis_ev": 3.271}
{"bond": "C-N", "radicals_formed": "C#CC=C[NH] + C=C[CH]NC(C)=O", "enthalpy_of_homolysis_ev": 2.272}

C#CCC(C=C)NC=C

{"bond": "C-H", "radicals_formed": "[C]#CCC(C=C)NC=C + hydrogen atom ([H])", "enthalpy_of_homolysis_ev": 5.781}
{"bond": "C-C", "radicals_formed": "[C]#C + [CH2]C(C=C)NC=C", "enthalpy_of_homolysis_ev": 5.492}
{"bond": "C-H", "radicals_formed": "[CH]=CNC(C=C)CC#C + hydrogen atom ([H])", "enthalpy_of_homolysis_ev": 4.878}
{"bond": "C-H", "radicals_formed": "[CH]=CC(CC#C)NC=C + hydrogen atom ([H])", "enthalpy_of_homolysis_ev": 4.851}
{"bond": "C-H", "radicals_formed": "C#CCC([C]=C)NC=C + hydrogen atom ([H])", "enthalpy_of_homolysis_ev": 4.734}
{"bond": "C-H", "radicals_formed": "C#CCC(C=C)N[C]=C + hydrogen atom ([H])", "enthalpy_of_homolysis_ev": 4.684}
{"bond": "C-N", "radicals_formed": "C#CCC([NH])C=C + vinyl radical ([CH]=C)", "enthalpy_of_homolysis_ev": 4.366}
{"bond": "C-C", "radicals_formed": "C#CC[CH]NC=C + vinyl radical ([CH]=C)", "enthalpy_of_homolysis_ev": 3.996}
{"bond": "C-H", "radicals_formed": "C#C[CH]C(C=C)NC=C + hydrogen atom ([H])", "enthalpy_of_homolysis_ev": 3.912}
{"bond": "N-H", "radicals_formed": "C#CCC(C=C)[N]C=C + hydrogen atom ([H])", "enthalpy_of_homolysis_ev": 3.740}
{"bond": "C-H", "radicals_formed": "C#CC[C](C=C)NC=C + hydrogen atom ([H])", "enthalpy_of_homolysis_ev": 3.570}
{"bond": "C-N", "radicals_formed": "C#CC[CH]C=C + C=C[NH]", "enthalpy_of_homolysis_ev": 2.563}
{"bond": "C-C", "radicals_formed": "C#C[CH2] + C=C[CH]NC=C", "enthalpy_of_homolysis_ev": 2.483}

C#CCC=CNC(C=C)Oc1ccccc1

{"bond": "C-H", "radicals_formed": "[C]#CCC=CNC(C=C)Oc1ccccc1 + hydrogen atom ([H])", "enthalpy_of_homolysis_ev": 5.764}
{"bond": "C-H", "radicals_formed": "C#CCC=CNC(C=C)Oc1cc[c]cc1 + hydrogen atom ([H])", "enthalpy_of_homolysis_ev": 4.927}
{"bond": "C-H", "radicals_formed": "[CH]=CC(NC=CCC#C)Oc1ccccc1 + hydrogen atom ([H])", "enthalpy_of_homolysis_ev": 4.877}
{"bond": "C-H", "radicals_formed": "C#CCC=CNC(C=C)Oc1c[c]ccc1 + hydrogen atom ([H])", "enthalpy_of_homolysis_ev": 4.874}
{"bond": "C-H", "radicals_formed": "C#CCC=CNC(C=C)Oc1[c]cccc1 + hydrogen atom ([H])", "enthalpy_of_homolysis_ev": 4.871}
{"bond": "C-H", "radicals_formed": "C#CC[C]=CNC(C=C)Oc1ccccc1 + hydrogen atom ([H])", "enthalpy_of_homolysis_ev": 4.844}
{"bond": "C-H", "radicals_formed": "C#CCC=CNC([C]=C)Oc1ccccc1 + hydrogen atom ([H])", "enthalpy_of_homolysis_ev": 4.771}
{"bond": "C-C", "radicals_formed": "[C]#C + [CH2]C=CNC(C=C)Oc1ccccc1", "enthalpy_of_homolysis_ev": 4.668}
{"bond": "C-H", "radicals_formed": "C#CCC=[C]NC(C=C)Oc1ccccc1 + hydrogen atom ([H])", "enthalpy_of_homolysis_ev": 4.643}
{"bond": "C-N", "radicals_formed": "[CH]=CCC#C + C=CC([NH])Oc1ccccc1", "enthalpy_of_homolysis_ev": 4.427}
{"bond": "C-O", "radicals_formed": "C#CCC=CNC([O])C=C + phenyl radical ([c]1ccccc1)", "enthalpy_of_homolysis_ev": 4.410}
{"bond": "C-C", "radicals_formed": "C#CCC=CN[CH]Oc1ccccc1 + vinyl radical ([CH]=C)", "enthalpy_of_homolysis_ev": 4.142}
{"bond": "C-C", "radicals_formed": "C#C[CH2] + [CH]=CNC(C=C)Oc1ccccc1", "enthalpy_of_homolysis_ev": 3.945}
{"bond": "N-H", "radicals_formed": "C#CCC=C[N]C(C=C)Oc1ccccc1 + hydrogen atom ([H])", "enthalpy_of_homolysis_ev": 3.760}
{"bond": "C-H", "radicals_formed": "C#CCC=CN[C](C=C)Oc1ccccc1 + hydrogen atom ([H])", "enthalpy_of_homolysis_ev": 3.592}
{"bond": "C-H", "radicals_formed": "C#C[CH]C=CNC(C=C)Oc1ccccc1 + hydrogen atom ([H])", "enthalpy_of_homolysis_ev": 3.239}
{"bond": "C-N", "radicals_formed": "C#CCC=C[NH] + C=C[CH]Oc1ccccc1", "enthalpy_of_homolysis_ev": 2.494}
{"bond": "C-O", "radicals_formed": "C#CCC=CN[CH]C=C + phenoxy radical ([O]c1ccccc1)", "enthalpy_of_homolysis_ev": 2.092}

C=CC(Br)NC=CCc1ccccc1

{"bond": "C-H", "radicals_formed": "C=CC(Br)NC=CCc1[c]cccc1 + hydrogen atom ([H])", "enthalpy_of_homolysis_ev": 4.915}
{"bond": "C-H", "radicals_formed": "C=CC(Br)NC=CCc1cc[c]cc1 + hydrogen atom ([H])", "enthalpy_of_homolysis_ev": 4.897}
{"bond": "C-H", "radicals_formed": "C=CC(Br)NC=CCc1c[c]ccc1 + hydrogen atom ([H])", "enthalpy_of_homolysis_ev": 4.895}
{"bond": "C-H", "radicals_formed": "[CH]=CC(Br)NC=CCc1ccccc1 + hydrogen atom ([H])", "enthalpy_of_homolysis_ev": 4.852}
{"bond": "C-H", "radicals_formed": "C=CC(Br)NC=[C]Cc1ccccc1 + hydrogen atom ([H])", "enthalpy_of_homolysis_ev": 4.770}
{"bond": "C-H", "radicals_formed": "C=CC(Br)N[C]=CCc1ccccc1 + hydrogen atom ([H])", "enthalpy_of_homolysis_ev": 4.702}
{"bond": "C-H", "radicals_formed": "C=[C]C(Br)NC=CCc1ccccc1 + hydrogen atom ([H])", "enthalpy_of_homolysis_ev": 4.638}
{"bond": "C-N", "radicals_formed": "C=CC([NH])Br + [CH]=CCc1ccccc1", "enthalpy_of_homolysis_ev": 4.469}
{"bond": "C-C", "radicals_formed": "vinyl radical ([CH]=C) + Br[CH]NC=CCc1ccccc1", "enthalpy_of_homolysis_ev": 4.255}
{"bond": "C-C", "radicals_formed": "[CH]=CNC(Br)C=C + benzyl radical ([CH2]c1ccccc1)", "enthalpy_of_homolysis_ev": 3.959}
{"bond": "C-C", "radicals_formed": "[CH2]C=CNC(Br)C=C + phenyl radical ([c]1ccccc1)", "enthalpy_of_homolysis_ev": 3.782}
{"bond": "N-H", "radicals_formed": "C=CC(Br)[N]C=CCc1ccccc1 + hydrogen atom ([H])", "enthalpy_of_homolysis_ev": 3.764}
{"bond": "C-H", "radicals_formed": "C=C[C](Br)NC=CCc1ccccc1 + hydrogen atom ([H])", "enthalpy_of_homolysis_ev": 3.643}
{"bond": "C-H", "radicals_formed": "C=CC(Br)NC=C[CH]c1ccccc1 + hydrogen atom ([H])", "enthalpy_of_homolysis_ev": 3.460}
{"bond": "C-N", "radicals_formed": "C=C[CH]Br + [NH]C=CCc1ccccc1", "enthalpy_of_homolysis_ev": 2.591}
{"bond": "C-Br", "radicals_formed": "C=C[CH]NC=CCc1ccccc1 + bromine atom ([Br])", "enthalpy_of_homolysis_ev": 2.233}

C=CC(C#CC)NC=CC1CCC1

{"bond": "C-C", "radicals_formed": "[C]#CC(C=C)NC=CC1CCC1 + methyl radical ([CH3])", "enthalpy_of_homolysis_ev": 5.410}
{"bond": "C-H", "radicals_formed": "[CH]=CC(C#CC)NC=CC1CCC1 + hydrogen atom ([H])", "enthalpy_of_homolysis_ev": 4.869}
{"bond": "C-H", "radicals_formed": "C=[C]C(C#CC)NC=CC1CCC1 + hydrogen atom ([H])", "enthalpy_of_homolysis_ev": 4.778}
{"bond": "C-H", "radicals_formed": "C=CC(C#CC)NC=[C]C1CCC1 + hydrogen atom ([H])", "enthalpy_of_homolysis_ev": 4.749}
{"bond": "C-H", "radicals_formed": "C=CC(C#CC)N[C]=CC1CCC1 + hydrogen atom ([H])", "enthalpy_of_homolysis_ev": 4.638}
{"bond": "C-C", "radicals_formed": "[CH]=CNC(C#CC)C=C + [CH]1CCC1", "enthalpy_of_homolysis_ev": 4.510}
{"bond": "C-H", "radicals_formed": "C=CC(C#CC)NC=CC1[CH]CC1 + hydrogen atom ([H])", "enthalpy_of_homolysis_ev": 4.363}
{"bond": "C-N", "radicals_formed": "C=CC([NH])C#CC + [CH]=CC1CCC1", "enthalpy_of_homolysis_ev": 4.350}
{"bond": "C-H", "radicals_formed": "C=CC(C#CC)NC=CC1C[CH]C1 + hydrogen atom ([H])", "enthalpy_of_homolysis_ev": 4.348}
{"bond": "C-C", "radicals_formed": "C=C[CH]NC=CC1CCC1 + [C]#CC", "enthalpy_of_homolysis_ev": 4.340}
{"bond": "C-H", "radicals_formed": "[CH2]C#CC(C=C)NC=CC1CCC1 + hydrogen atom ([H])", "enthalpy_of_homolysis_ev": 3.946}
{"bond": "N-H", "radicals_formed": "C=CC(C#CC)[N]C=CC1CCC1 + hydrogen atom ([H])", "enthalpy_of_homolysis_ev": 3.698}
{"bond": "C-H", "radicals_formed": "C=CC(C#CC)NC=C[C]1CCC1 + hydrogen atom ([H])", "enthalpy_of_homolysis_ev": 3.668}
{"bond": "C-C", "radicals_formed": "vinyl radical ([CH]=C) + CC#C[CH]NC=CC1CCC1", "enthalpy_of_homolysis_ev": 3.533}
{"bond": "C-H", "radicals_formed": "C=C[C](C#CC)NC=CC1CCC1 + hydrogen atom ([H])", "enthalpy_of_homolysis_ev": 3.039}
{"bond": "C-N", "radicals_formed": "C=C[CH]C#CC + [NH]C=CC1CCC1", "enthalpy_of_homolysis_ev": 2.031}

C=CC(C#CC)NC=C[SiH3]

{"bond": "C-C", "radicals_formed": "[C]#CC(C=C)NC=C[SiH3] + methyl radical ([CH3])", "enthalpy_of_homolysis_ev": 5.444}
{"bond": "C-H", "radicals_formed": "[CH]=CC(C#CC)NC=C[SiH3] + hydrogen atom ([H])", "enthalpy_of_homolysis_ev": 4.875}
{"bond": "C-H", "radicals_formed": "C=[C]C(C#CC)NC=C[SiH3] + hydrogen atom ([H])", "enthalpy_of_homolysis_ev": 4.779}
{"bond": "C-H", "radicals_formed": "C=CC(C#CC)N[C]=C[SiH3] + hydrogen atom ([H])", "enthalpy_of_homolysis_ev": 4.632}
{"bond": "C-H", "radicals_formed": "C=CC(C#CC)NC=[C][SiH3] + hydrogen atom ([H])", "enthalpy_of_homolysis_ev": 4.574}
{"bond": "C-Si", "radicals_formed": "[CH]=CNC(C#CC)C=C + [SiH3]", "enthalpy_of_homolysis_ev": 4.449}
{"bond": "C-N", "radicals_formed": "C=CC([NH])C#CC + [CH]=C[SiH3]", "enthalpy_of_homolysis_ev": 4.376}
{"bond": "C-C", "radicals_formed": "C=C[CH]NC=C[SiH3] + [C]#CC", "enthalpy_of_homolysis_ev": 4.349}
{"bond": "C-H", "radicals_formed": "[CH2]C#CC(C=C)NC=C[SiH3] + hydrogen atom ([H])", "enthalpy_of_homolysis_ev": 3.955}
{"bond": "Si-H", "radicals_formed": "C=CC(C#CC)NC=C[SiH2] + hydrogen atom ([H])", "enthalpy_of_homolysis_ev": 3.908}
{"bond": "N-H", "radicals_formed": "C=CC(C#CC)[N]C=C[SiH3] + hydrogen atom ([H])", "enthalpy_of_homolysis_ev": 3.836}
{"bond": "C-C", "radicals_formed": "vinyl radical ([CH]=C) + CC#C[CH]NC=C[SiH3]", "enthalpy_of_homolysis_ev": 3.516}
{"bond": "C-H", "radicals_formed": "C=C[C](C#CC)NC=C[SiH3] + hydrogen atom ([H])", "enthalpy_of_homolysis_ev": 3.076}
{"bond": "C-N", "radicals_formed": "C=C[CH]C#CC + [NH]C=C[SiH3]", "enthalpy_of_homolysis_ev": 2.188}